Acidities, computed (gas phase, 298.15 K, ±0.5 kcal/mol)

NC(=O)C[SiH2]c1ccncc1:

| ion formed | atom | deprotonation enthalpy (kcal/mol) |
| --- | --- | --- |
| NC(=O)[CH-][SiH2]c1ccncc1 | C | 351.6 |

NC(=O)[SiH2]CC1CCC1:

| ion formed | atom | deprotonation enthalpy (kcal/mol) |
| --- | --- | --- |
| [NH-]C(=O)[SiH2]CC1CCC1 | N | 353.3 |